**Geometry of O=[N+]([O-])[C@H](Cn1cnnc1)[C@@H]1CCCC[C@H]2COC[C@H]21, C13H20N4O3, calculated (isolated molecules, Å, at the energy minimum)**

40
O=[N+]([O-])[C@H](Cn1cnnc1)[C@@H]1CCCC[C@H]2COC[C@H]21
O -2.8936 2.1286 -0.0836
N -2.4666 1.3439 -0.9157
O -3.1558 0.6247 -1.6255
C -0.9756 1.2322 -1.0528
C -0.6503 1.0825 -2.5390
N 0.7791 1.0131 -2.7408
C 1.7079 1.9945 -2.5574
N 2.9176 1.5311 -2.7250
N 2.7986 0.1875 -3.0265
C 1.5236 -0.0922 -3.0252
C -0.4392 0.1046 -0.1537
C -1.0146 -1.2788 -0.4846
C 0.0199 -2.3924 -0.3257
C 0.4294 -2.7074 1.1077
C 0.9309 -1.5209 1.9282
C -0.1844 -0.5676 2.3580
C 0.2425 0.3403 3.5043
O 0.9690 1.3887 2.8855
C 0.2620 1.7236 1.7013
C -0.5970 0.4953 1.3164
H -0.6037 2.1882 -0.6890
H -1.0990 0.1807 -2.9429
H -1.0556 1.9290 -3.0920
H 1.4558 3.0140 -2.3210
H 1.0890 -1.0559 -3.2281
H 0.6333 0.0862 -0.3751
H -1.3859 -1.2989 -1.5098
H -1.8871 -1.4746 0.1447
H 0.9124 -2.1189 -0.8969
H -0.3721 -3.3037 -0.7816
H -0.4208 -3.1535 1.6328
H 1.2071 -3.4724 1.0765
H 1.4023 -1.9113 2.8325
H 1.7144 -0.9809 1.3897
H -1.0519 -1.1620 2.6537
H 0.8986 -0.1421 4.2254
H -0.6336 0.7410 4.0288
H -0.3655 2.6033 1.8706
H 1.0056 1.9667 0.9386
H -1.6469 0.7337 1.4973

Rotational constants (GHz): 0.404, 0.288, 0.245